Conformers (computed, gas phase, atoms numbered as in the SMILES, hydrogens last, from a machine-learned potential, ±0.1 kcal/mol)

NC[C@H]([SiH3])CB(O)O:

conformer: shape | ΔE (kcal/mol)
1: H9-N1-C2-C3 170°; N1-C2-C3-Si4 169°; C2-C3-C5-B6 45°; C3-C5-B6-O7 -67°; C5-B6-O7-H19 3°; hydrogen bond O7-H···N1 1.90 Å | 0.00
2: H9-N1-C2-C3 -108°; N1-C2-C3-Si4 -177°; C2-C3-C5-B6 -88°; C3-C5-B6-O7 33°; C5-B6-O7-H19 6°; hydrogen bond O7-H···N1 1.85 Å | 3.16
3: H9-N1-C2-C3 164°; N1-C2-C3-Si4 -178°; C2-C3-C5-B6 53°; C3-C5-B6-O7 94°; C5-B6-O7-H19 -1° | 4.68
4: H9-N1-C2-C3 72°; N1-C2-C3-Si4 179°; C2-C3-C5-B6 -63°; C3-C5-B6-O7 -54°; C5-B6-O7-H19 -176° | 4.97
5: H9-N1-C2-C3 174°; N1-C2-C3-Si4 -51°; C2-C3-C5-B6 -168°; C3-C5-B6-O7 -155°; C5-B6-O7-H19 -178° | 5.88

NC[C@H]([SiH3])CC(F)F:

1: H9-N1-C2-C3 172°; N1-C2-C3-Si4 -49°; C2-C3-C5-C6 -163°; C3-C5-C6-F7 179° | 0.00
2: H9-N1-C2-C3 177°; N1-C2-C3-Si4 75°; C2-C3-C5-C6 -51°; C3-C5-C6-F7 -57° | 0.32
3: H9-N1-C2-C3 74°; N1-C2-C3-Si4 53°; C2-C3-C5-C6 -64°; C3-C5-C6-F7 -61° | 0.73
4: H9-N1-C2-C3 70°; N1-C2-C3-Si4 -174°; C2-C3-C5-C6 -168°; C3-C5-C6-F7 177° | 0.86
5: H9-N1-C2-C3 175°; N1-C2-C3-Si4 68°; C2-C3-C5-C6 74°; C3-C5-C6-F7 176° | 0.92

19
NC[C@H]([SiH3])CC(F)F conformer 1, 0.00 kcal/mol
N -0.553 -2.308 -0.989
C -0.079 -1.593 0.192
C -0.248 -0.090 -0.024
Si 0.472 0.346 -1.717
C 0.380 0.679 1.140
C -0.072 2.110 1.229
F 0.513 2.711 2.300
F -1.419 2.162 1.436
H -0.330 -3.292 -0.936
H -1.559 -2.237 -1.066
H 0.984 -1.817 0.309
H -0.577 -1.891 1.122
H -1.321 0.129 -0.040
H 0.831 1.785 -1.719
H -0.472 0.125 -2.824
H 1.716 -0.421 -1.923
H 1.470 0.681 1.070
H 0.117 0.211 2.093
H 0.147 2.710 0.348

19
NC[C@H]([SiH3])CC(F)F conformer 2, 0.32 kcal/mol
N -0.207 1.100 1.600
C -0.876 -0.080 1.053
C -0.070 -0.683 -0.106
Si 1.436 -1.628 0.505
C 0.337 0.352 -1.161
C -0.817 1.181 -1.654
F -1.799 0.376 -2.156
F -0.405 1.981 -2.675
H -0.768 1.515 2.331
H 0.678 0.847 2.023
H -1.853 0.241 0.687
H -1.067 -0.861 1.797
H -0.712 -1.426 -0.587
H 1.011 -2.716 1.409
H 2.182 -2.195 -0.636
H 2.343 -0.726 1.252
H 0.775 -0.143 -2.029
H 1.075 1.048 -0.762
H -1.261 1.816 -0.891

19
NC[C@H]([SiH3])CC(F)F conformer 3, 0.73 kcal/mol
N 0.519 2.000 -0.227
C 0.581 0.983 0.823
C 0.472 -0.413 0.207
Si 1.762 -0.606 -1.157
C -0.922 -0.733 -0.343
C -1.995 -0.786 0.711
F -1.713 -1.758 1.622
F -3.185 -1.114 0.137
H -0.421 2.099 -0.586
H 0.786 2.905 0.134
H -0.168 1.124 1.611
H 1.556 1.072 1.301
H 0.705 -1.149 0.982
H 3.024 0.044 -0.753
H 2.012 -2.051 -1.354
H 1.287 -0.055 -2.439
H -0.927 -1.707 -0.838
H -1.227 0.000 -1.091
H -2.142 0.143 1.260

19
NC[C@H]([SiH3])CC(F)F conformer 4, 0.86 kcal/mol
N 2.265 -0.924 -0.389
C 1.508 -0.194 0.626
C 0.197 0.346 0.047
Si -0.648 1.434 1.328
C -0.680 -0.807 -0.452
C -1.849 -0.362 -1.284
F -2.529 -1.449 -1.739
F -1.414 0.320 -2.381
H 2.622 -0.282 -1.085
H 3.066 -1.380 0.026
H 2.074 0.634 1.069
H 1.281 -0.893 1.435
H 0.449 0.982 -0.809
H 0.264 2.513 1.757
H -1.883 2.041 0.791
H -1.006 0.609 2.502
H -1.074 -1.383 0.389
H -0.081 -1.483 -1.063
H -2.564 0.279 -0.768